## Calculated conformers of NS(=O)(=O)[C@@H]1C[C@@](S)(NC(=O)CCl)C[C@@H](Cl)[C@@H]2CCC[C@@H]21 (isolated molecules, atoms numbered as in the SMILES, hydrogens last, machine-learned potential, ±0.004 eV)

conformer  shape                                                                                           relative energy (eV)
1          H22-N1-S2-O3 -31°; N1-S2-C5-C6 -73°; C6-C7-S8-H27 64°; C6-C7-N9-C10 -59°; C7-N9-C10-O11 -2°     0.000
2          H22-N1-S2-O3 -117°; N1-S2-C5-C6 -66°; C6-C7-S8-H27 178°; C6-C7-N9-C10 -178°; C7-N9-C10-O11 -2°  0.046
3          H22-N1-S2-O3 -107°; N1-S2-C5-C6 -67°; C6-C7-S8-H27 -176°; C6-C7-N9-C10 71°; C7-N9-C10-O11 3°    0.121
4          H22-N1-S2-O3 -11°; N1-S2-C5-C6 51°; C6-C7-S8-H27 -178°; C6-C7-N9-C10 77°; C7-N9-C10-O11 6°      0.170